Bonds broken and formed, calculated (gas phase, 298.15 K, bond dissociation enthalpies in kJ/mol, from a machine-learned potential, ±2 kJ/mol):

C=CC(C=O)CCl + Br → C=CC(C=O)CBr + Cl; broken C-Cl in C=CC(C=O)CCl 352.3, Br-H in Br 364.7; formed C-Br in C=CC(C=O)CBr 295.1, Cl-H in Cl 431.1; ΔH 717.0 - 726.2 = -9.2 kJ/mol

C#CCN=CCCc1ccccc1 + ClCl → ClCN=CCCc1ccccc1 + C#CCl; broken C-C in C#CCN=CCCc1ccccc1 465.7, Cl-Cl in ClCl 242.0; formed C-Cl in ClCN=CCCc1ccccc1 301.5, C-Cl in C#CCl 458.6; ΔH 707.7 - 760.1 = -52.4 kJ/mol